**Conformers (computed, gas phase, atoms numbered as in the SMILES, hydrogens last, ±0.004 eV)**

**C=CCOc1nnnc2nc(C(F)F)cnc12**

conformer: shape, ΔE (eV)
1: C1-C2-C3-O4 -1°; C2-C3-O4-C5 180°; C3-O4-C5-N6 0°; N10-C11-C12-F13 121°, 0.000
2: C1-C2-C3-O4 113°; C2-C3-O4-C5 78°; C3-O4-C5-N6 -1°; N10-C11-C12-F13 124°, 0.007
3: C1-C2-C3-O4 -125°; C2-C3-O4-C5 -179°; C3-O4-C5-N6 0°; N10-C11-C12-F13 122°, 0.007
4: C1-C2-C3-O4 116°; C2-C3-O4-C5 -82°; C3-O4-C5-N6 -6°; N10-C11-C12-F13 -123°, 0.011
5: C1-C2-C3-O4 -6°; C2-C3-O4-C5 -84°; C3-O4-C5-N6 -4°; N10-C11-C12-F13 -122°, 0.031

**C=C[C@H](C=O)c1ccncc1**

1: C1-C2-C3-C4 136°; C2-C3-C4-O5 3°; C2-C3-C6-C7 -107°, 0.000
2: C1-C2-C3-C4 -125°; C2-C3-C4-O5 -10°; C2-C3-C6-C7 -111°, 0.011
3: C1-C2-C3-C4 -18°; C2-C3-C4-O5 113°; C2-C3-C6-C7 40°, 0.011
4: C1-C2-C3-C4 -113°; C2-C3-C4-O5 119°; C2-C3-C6-C7 50°, 0.032
5: C1-C2-C3-C4 21°; C2-C3-C4-O5 -112°; C2-C3-C6-C7 56°, 0.040

**CSCC(=C=O)C(C)C**

1: C1-S2-C3-C4 64°; S2-C3-C4-C5 -118°; C3-C4-C7-C8 -178°, 0.000
2: C1-S2-C3-C4 -170°; S2-C3-C4-C5 -115°; C3-C4-C7-C8 178°, 0.072
3: C1-S2-C3-C4 -71°; S2-C3-C4-C5 -11°; C3-C4-C7-C8 -69°, 0.083
4: C1-S2-C3-C4 -66°; S2-C3-C4-C5 96°; C3-C4-C7-C8 55°, 0.085
5: C1-S2-C3-C4 179°; S2-C3-C4-C5 83°; C3-C4-C7-C8 -69°, 0.129

**NS(=O)(=O)c1onc(F)c1Oc1ccc2nsnc2c1O**

1: H22-N1-S2-O3 45°; N1-S2-C5-O6 26°; C8-C10-O11-C12 146°; C10-O11-C12-C13 129°; C19-C20-O21-H26 -6°, 0.000
2: H22-N1-S2-O3 -177°; N1-S2-C5-O6 130°; C8-C10-O11-C12 107°; C10-O11-C12-C13 -59°; C19-C20-O21-H26 2°, 0.013
3: H22-N1-S2-O3 50°; N1-S2-C5-O6 179°; C8-C10-O11-C12 -64°; C10-O11-C12-C13 111°; C19-C20-O21-H26 -5°, 0.042
4: H22-N1-S2-O3 -135°; N1-S2-C5-O6 -31°; C8-C10-O11-C12 -139°; C10-O11-C12-C13 -132°; C19-C20-O21-H26 5°, 0.047
5: H22-N1-S2-O3 -136°; N1-S2-C5-O6 -94°; C8-C10-O11-C12 128°; C10-O11-C12-C13 131°; C19-C20-O21-H26 0°, 0.050

**FC(F)BCC1CC1**

1: F1-C2-B4-C5 3°; C2-B4-C5-C6 179°; B4-C5-C6-C7 35°, 0.000
2: F1-C2-B4-C5 4°; C2-B4-C5-C6 -179°; B4-C5-C6-C7 156°, 0.009
3: F1-C2-B4-C5 166°; C2-B4-C5-C6 2°; B4-C5-C6-C7 -84°, 0.011
4: F1-C2-B4-C5 -123°; C2-B4-C5-C6 -179°; B4-C5-C6-C7 87°, 0.045

**CC(=O)/C=C/C=C\NC(C)=O**

1: C1-C2-C4-C5 180°; C4-C5-C6-C7 179°; C6-C7-N8-C9 -179°; C7-N8-C9-C10 178°, 0.000
2: C1-C2-C4-C5 0°; C4-C5-C6-C7 -180°; C6-C7-N8-C9 180°; C7-N8-C9-C10 -178°, 0.039
3: C1-C2-C4-C5 -179°; C4-C5-C6-C7 -179°; C6-C7-N8-C9 -179°; C7-N8-C9-C10 0°, 0.083
4: C1-C2-C4-C5 0°; C4-C5-C6-C7 -180°; C6-C7-N8-C9 -180°; C7-N8-C9-C10 0°, 0.090
5: C1-C2-C4-C5 0°; C4-C5-C6-C7 -30°; C6-C7-N8-C9 -177°; C7-N8-C9-C10 174°, 0.093